Calculated tautomers (gas phase, 298.15 K, from a machine-learned potential, ±0.4 kcal/mol):

tautomer A: tautomer B; ΔH (A to B) (kcal/mol); ΔG (A to B) (kcal/mol)
N#CCNc1nnns1: N#CCN=c1[nH]nns1; 5.9; 5.9
N#CCNc1nnns1: N#CCN=c1nn[nH]s1; 17.5; 17.4
N#CCc1ncns1: N#CC=C1NC=NS1; 9.8; 9.9
N#CCc1ncns1: N#CC=C1N=CNS1; 18.3; 18.1
N#CNNc1nnon1: N#CN=NC1=NONN1; 41.3; 41.5
N#CNNc1nnon1: N#CN=NC1=NNON1; 51.7; 51.5
N#CNNc1nnon1: N#CNN=c1nno[nH]1; 18.9; 18.9
N#CNc1nc[nH]n1: N#CNc1ncn[nH]1; 0.8; 0.8
N#CNc1nc[nH]n1: N#CN=c1[nH]cn[nH]1; 0.1; 0.8
N#CNc1nc[nH]n1: N#CNc1nnc[nH]1; 7.1; 7.0
N#CNc1nc[nH]n1: N#CN=c1nc[nH][nH]1; 15.6; 16.4
N#COc1c[nH]nn1: N#COc1cn[nH]n1; -3.3; -3.3
N#COc1c[nH]nn1: N#COc1cnn[nH]1; 4.8; 4.6
N#COc1cn[nH]n1: N#COc1cnn[nH]1; 8.0; 7.9
N#COc1cn[nH]n1: N#COc1c[nH]nn1; 3.3; 3.3
N#Cc1ccsc1N: N#CC1C=CSC1=N; 18.2; 18.1
N#Cc1cn[nH]n1: N#Cc1cnn[nH]1; 4.5; 4.4
N#Cc1cn[nH]n1: N#Cc1c[nH]nn1; 3.1; 3.1